Computed isomers (isolated molecules, 298.15 K, ±2 kJ/mol)

C10H12N2S2

{"isomer": "c1ncc2c(n1)CS[C@@H]1SCCC[C@H]21", "delta_h_relative_to_the_lowest_isomer_listed_kj_per_mol": 0.0}
{"isomer": "C#C[C@@](CS)(CC=C)c1nnc(C)s1", "delta_h_relative_to_the_lowest_isomer_listed_kj_per_mol": 291.0}

C5H7NO

{"isomer": "CCc1ccon1", "delta_h_relative_to_the_lowest_isomer_listed_kj_per_mol": 12.7}
{"isomer": "NC/C=C/C=C=O", "delta_h_relative_to_the_lowest_isomer_listed_kj_per_mol": 25.4}
{"isomer": "C=C=CNC(C)=O", "delta_h_relative_to_the_lowest_isomer_listed_kj_per_mol": 0.0}